## Calculated geometry (isolated molecules, Å, at the energy minimum)

### C[C@H]1CC[C@@H]2[C@H]1CCO[C@H]2C(=O)Nc1ccccc1, C16H21NO2

Rotational constants (GHz): 1.036, 0.172, 0.168

40
C16H21NO2
H -1.044 3.374 -2.916
C 0.449 -1.958 2.723
C 1.056 -4.280 4.151
C -0.030 3.127 -2.597
H 0.487 -0.149 -1.942
O -1.411 0.927 0.665
H -2.896 -0.107 -0.209
H -1.381 1.398 -4.361
H -1.486 -2.094 3.647
C 0.063 3.085 -1.056
H 2.982 -4.135 3.222
N 0.064 -0.795 2.036
C -0.506 -2.546 3.557
C -1.525 0.580 -1.741
H 0.772 3.811 -0.660
H -1.882 -0.123 -2.496
H 2.449 -2.078 1.962
C -0.024 0.817 -1.890
C 0.782 -0.041 1.160
H 1.426 1.661 -3.186
O 1.939 -0.242 0.840
H -0.907 3.302 -0.606
H -1.334 -0.942 -0.231
C -0.203 -3.698 4.266
H 0.045 1.996 -5.201
C -0.293 1.329 -4.408
C 0.492 1.648 -0.710
C 1.714 -2.534 2.603
H -0.952 -4.141 4.906
H -2.078 1.512 -1.875
H 1.580 1.581 -0.689
H 0.628 3.876 -3.034
C 2.001 -3.692 3.320
H 1.294 -5.178 4.701
C -0.010 1.173 0.642
H -0.885 -0.480 2.165
C -1.828 0.029 -0.364
H 0.146 1.965 1.381
H -0.030 0.310 -4.695
C 0.338 1.711 -3.081

### CC(=O)O[C@H]1CCCC[C@H]1C(=O)O, C9H14O4

Rotational constants (GHz): 0.895, 0.747, 0.513

27
C9H14O4
C -1.695 1.069 0.989
H 2.461 2.580 -0.057
O 2.388 0.141 1.842
C -0.774 0.030 1.618
H -1.099 1.904 0.614
H -0.953 0.662 -1.664
H -1.213 -2.005 -0.211
O 1.054 0.376 0.044
H -3.143 -0.326 0.227
H -3.134 1.211 -0.619
C -2.489 0.460 -0.162
H 3.906 1.838 0.671
H 1.714 -2.969 -1.795
H -0.169 0.460 2.415
H -2.367 1.471 1.747
H -1.371 -0.770 2.064
C 3.017 1.655 0.079
O 0.359 -1.447 -2.787
C -0.626 -1.164 -0.596
C 0.151 -0.609 0.596
H -2.121 -0.589 -2.025
H 0.751 -1.388 1.059
C 2.153 0.648 0.776
C 0.322 -1.737 -1.622
C -1.557 -0.128 -1.215
O 1.149 -2.657 -1.078
H 3.288 1.285 -0.908